## Geometry and vibrations of NCOC(=O)C[N+](=O)[O-], C3H6N2O4 (computed, isolated molecules, Å, at the energy minimum)

15
C3H6N2O4
N -2.456 -1.112 -0.488
C -1.573 -0.111 -0.930
O -0.344 -0.108 -0.116
C 0.556 0.798 -0.458
O 0.454 1.595 -1.353
C 1.800 0.759 0.410
N 1.725 -0.295 1.455
O 1.221 0.018 2.522
O 2.155 -1.398 1.163
H -2.755 -0.967 0.464
H -2.062 -2.037 -0.574
H -2.017 0.876 -0.835
H -1.270 -0.279 -1.959
H 1.906 1.715 0.913
H 2.660 0.546 -0.215

Vibrational wavenumbers, cm⁻¹: 20, 48, 74, 101, 145, 233, 356, 403, 450, 460, 559, 606, 701, 780, 800, 915, 934, 959, 977, 1016, 1208, 1225, 1261, 1312, 1342, 1391, 1413, 1429, 1456, 1518, 1623, 1684, 1798, 3103, 3121, 3166, 3193, 3545, 3636
Zero-point energy: 3.035 eV
Entropy at 298.15 K (vibrations below 60 cm^-1 counted as 60): 406.2 J/(mol K)
Rotational constants (GHz): 2.398, 1.112, 0.871